# Geometry and vibrations (calculated, isolated molecules, Å, at the energy minimum)

## C#C[C@@H]1CC(=O)N(C(=O)OC)C1, C8H9NO3

Frequencies (harmonic, cm-1): 46, 71, 97, 108, 147, 161, 179, 220, 263, 320, 347, 409, 475, 500, 517, 613, 627, 658, 661, 715, 794, 821, 883, 920, 995, 1054, 1060, 1072, 1124, 1185, 1188, 1206, 1230, 1240, 1262, 1281, 1330, 1361, 1382, 1406, 1474, 1484, 1498, 1509, 1533, 1779, 1824, 2181, 3051, 3062, 3068, 3070, 3147, 3152, 3153, 3187, 3462
Zero-point energy: 428.0 kJ/mol
Entropy at 298.15 K (vibrations below 60 cm^-1 counted as 60): 449.2 J/(mol K)
Rotational constants (GHz): 2.178, 0.549, 0.448

21
C#C[C@@H]1CC(=O)N(C(=O)OC)C1 C8H9NO3
C -0.8162 -3.5993 2.3512
C -0.8586 -2.4815 1.9034
C -0.8931 -1.1386 1.3408
C -1.8066 -0.9755 0.1252
C -1.2220 0.2077 -0.6234
O -1.7768 0.8730 -1.4546
N 0.0980 0.3488 -0.1658
C 1.0950 1.1917 -0.6379
O 2.2387 1.0955 -0.2636
O 0.6402 2.0826 -1.5081
C 1.6516 2.9603 -2.0184
C 0.4686 -0.6766 0.8054
H -0.7820 -4.5814 2.7527
H -1.2113 -0.4358 2.1133
H -1.7403 -1.8483 -0.5269
H -2.8512 -0.8017 0.3628
H 2.0991 3.5315 -1.2100
H 1.1341 3.6122 -2.7117
H 2.4240 2.3903 -2.5268
H 0.9983 -1.4967 0.3188
H 1.1105 -0.2581 1.5737

## Nc1cc(-c2ccncc2)on1, C8H7N3O

Frequencies (harmonic, cm-1): 32, 89, 127, 221, 280, 316, 356, 365, 380, 488, 514, 632, 662, 675, 679, 723, 745, 751, 793, 842, 885, 954, 969, 983, 1007, 1007, 1020, 1086, 1092, 1108, 1148, 1230, 1242, 1257, 1318, 1369, 1444, 1507, 1517, 1557, 1602, 1636, 1657, 1681, 3177, 3180, 3202, 3218, 3276, 3564, 3669
Zero-point energy: 378.2 kJ/mol
Entropy at 298.15 K (vibrations below 60 cm^-1 counted as 60): 401.5 J/(mol K)
Rotational constants (GHz): 3.374, 0.502, 0.437

19
Nc1cc(-c2ccncc2)on1 C8H7N3O
N -1.2343 3.8529 0.4663
C -0.6172 2.6227 0.5883
C -0.7646 1.5034 -0.2767
C -0.0250 0.5368 0.3264
C 0.2640 -0.8504 -0.0176
C 1.0738 -1.6417 0.7940
C 1.3155 -2.9555 0.4139
N 0.8182 -3.5184 -0.6898
C 0.0427 -2.7488 -1.4592
C -0.2619 -1.4264 -1.1729
O 0.5223 1.0116 1.4570
N 0.1499 2.3509 1.6162
H -1.2977 4.1841 -0.4816
H -0.8411 4.5486 1.0802
H -1.3397 1.4377 -1.1817
H 1.5045 -1.2423 1.6999
H 1.9415 -3.5888 1.0286
H -0.3544 -3.2155 -2.3511
H -0.8967 -0.8612 -1.8403

## C[Si](C)(C)c1occc1C(=O)Oc1cccc2nncnc12, C15H15N3O3Si

Frequencies (harmonic, cm-1): 13, 27, 43, 50, 82, 100, 123, 140, 145, 159, 165, 167, 176, 179, 192, 194, 204, 226, 278, 288, 310, 373, 391, 414, 464, 472, 504, 551, 561, 580, 613, 619, 642, 654, 671, 688, 709, 713, 734, 762, 773, 775, 783, 793, 824, 842, 867, 873, 873, 877, 878, 908, 918, 937, 966, 996, 999, 1022, 1065, 1073, 1115, 1142, 1144, 1165, 1184, 1194, 1274, 1282, 1286, 1288, 1296, 1314, 1320, 1415, 1431, 1435, 1454, 1461, 1462, 1466, 1472, 1481, 1486, 1515, 1525, 1555, 1596, 1620, 1667, 1794, 3030, 3031, 3031, 3109, 3110, 3114, 3121, 3133, 3135, 3199, 3209, 3212, 3220, 3270, 3292
Zero-point energy: 726.5 kJ/mol
Entropy at 298.15 K (vibrations below 60 cm^-1 counted as 60): 628.3 J/(mol K)
Rotational constants (GHz): 0.498, 0.156, 0.142

37
C[Si](C)(C)c1occc1C(=O)Oc1cccc2nncnc12 C15H15N3O3Si
C 1.9819 -2.2527 3.7124
Si 1.1921 -0.9841 2.5979
C 0.1059 0.1641 3.5798
C 2.4895 -0.0588 1.6364
C 0.1272 -1.9725 1.3908
O 0.0968 -3.3302 1.5420
C -0.6915 -3.8510 0.5620
C -1.1769 -2.8718 -0.2329
C -0.6505 -1.6540 0.3049
C -0.8450 -0.2936 -0.1797
O -0.4416 0.7116 0.3419
O -1.5870 -0.2836 -1.3326
C -1.6511 0.9282 -1.9848
C -2.8458 1.5696 -2.1344
C -2.9227 2.7825 -2.8665
C -1.8064 3.3379 -3.4270
C -0.5639 2.6765 -3.2782
N 0.5451 3.2321 -3.8403
N 1.6827 2.6186 -3.7150
C 1.7143 1.4362 -3.0354
N 0.7103 0.8237 -2.4584
C -0.4736 1.4639 -2.5678
H 2.5971 -2.9510 3.1445
H 2.6204 -1.7615 4.4484
H 1.2303 -2.8309 4.2502
H 0.7058 0.7342 4.2915
H -0.4038 0.8655 2.9213
H -0.6433 -0.3928 4.1435
H 3.1336 0.5025 2.3158
H 3.1181 -0.7467 1.0697
H 2.0283 0.6418 0.9419
H -0.8016 -4.9195 0.5673
H -1.8190 -2.9830 -1.0874
H -3.7304 1.1417 -1.6857
H -3.8818 3.2687 -2.9694
H -1.8338 4.2632 -3.9831
H 2.6902 0.9753 -2.9835

## OCc1cccc2cc(F)[nH]c12, C9H8FNO

Frequencies (harmonic, cm-1): 90, 132, 145, 184, 254, 310, 335, 360, 400, 474, 489, 529, 550, 577, 600, 646, 656, 752, 759, 772, 804, 883, 904, 967, 976, 1023, 1040, 1060, 1082, 1167, 1186, 1200, 1218, 1274, 1324, 1346, 1377, 1386, 1415, 1471, 1490, 1510, 1537, 1630, 1646, 1673, 3040, 3091, 3174, 3188, 3204, 3278, 3652, 3830
Zero-point energy: 407.1 kJ/mol
Entropy at 298.15 K (vibrations below 60 cm^-1 counted as 60): 402.3 J/(mol K)
Rotational constants (GHz): 1.312, 0.891, 0.542

20
OCc1cccc2cc(F)[nH]c12 C9H8FNO
O -1.4039 -2.4201 0.7291
C -1.9611 -1.3009 0.0397
C -0.9148 -0.3426 -0.4463
C -0.9552 0.2396 -1.7047
C 0.0055 1.1799 -2.1094
C 1.0406 1.5563 -1.2704
C 1.1244 0.9735 -0.0009
C 2.0404 1.1067 1.1004
C 1.5697 0.2612 2.0522
F 2.0541 -0.0058 3.2536
N 0.4248 -0.3748 1.6677
C 0.1410 0.0377 0.3815
H -0.8424 -2.8918 0.1097
H -2.6082 -0.8180 0.7719
H -2.5849 -1.6262 -0.7951
H -1.7522 -0.0337 -2.3843
H -0.0666 1.6137 -3.0966
H 1.7741 2.2817 -1.5930
H 2.9078 1.7354 1.1798
H 0.0070 -1.1719 2.1153

## CO[C@@H]1[C@@H]2CCNC[C@@H]2CCC[C@H]1OC1CCCCC1, C17H31NO2

Frequencies (harmonic, cm-1): 22, 35, 46, 76, 98, 110, 133, 145, 174, 188, 210, 222, 230, 274, 278, 294, 309, 329, 350, 375, 391, 401, 412, 468, 473, 493, 504, 510, 530, 571, 639, 660, 718, 745, 770, 784, 821, 833, 846, 852, 861, 880, 891, 907, 931, 940, 943, 949, 986, 1000, 1015, 1020, 1038, 1045, 1050, 1057, 1069, 1098, 1100, 1107, 1122, 1136, 1141, 1152, 1157, 1170, 1172, 1179, 1182, 1188, 1208, 1214, 1237, 1253, 1262, 1272, 1273, 1296, 1306, 1310, 1315, 1332, 1343, 1345, 1356, 1356, 1362, 1366, 1370, 1375, 1382, 1387, 1390, 1394, 1397, 1400, 1402, 1409, 1420, 1424, 1444, 1474, 1476, 1484, 1484, 1487, 1491, 1492, 1494, 1495, 1498, 1499, 1500, 1507, 1510, 1521, 2968, 2984, 2990, 2997, 3006, 3008, 3012, 3019, 3021, 3021, 3025, 3029, 3030, 3031, 3036, 3039, 3048, 3056, 3064, 3071, 3074, 3076, 3078, 3078, 3080, 3087, 3087, 3094, 3102, 3128, 3530
Zero-point energy: 1236.3 kJ/mol
Entropy at 298.15 K (vibrations below 60 cm^-1 counted as 60): 584.3 J/(mol K)
Rotational constants (GHz): 0.733, 0.189, 0.170

51
CO[C@@H]1[C@@H]2CCNC[C@@H]2CCC[C@H]1OC1CCCCC1 C17H31NO2
C 0.8655 -0.2128 -2.6819
O -0.1850 -0.0365 -1.7577
C -0.0232 -0.8076 -0.5719
C -1.2329 -1.7388 -0.4774
C -2.5986 -1.0594 -0.4464
C -3.6660 -2.1176 -0.7324
N -3.5993 -3.2938 0.1306
C -2.2605 -3.8659 0.2137
C -1.1612 -2.8499 0.5765
C -1.3289 -2.4607 2.0583
C -0.8716 -1.0800 2.5283
C 0.4314 -0.5747 1.9205
C 0.2420 0.1363 0.5865
O 1.4268 0.8473 0.2527
C 1.4756 2.1652 0.7951
C 0.7017 3.1490 -0.0790
C 1.3444 3.3156 -1.4518
C 2.8145 3.7050 -1.3357
C 3.5788 2.6959 -0.4847
C 2.9407 2.5583 0.8936
H 1.8215 0.0988 -2.2552
H 0.9398 -1.2572 -3.0019
H 0.6367 0.4036 -3.5480
H 0.8707 -1.4378 -0.6696
H -1.1925 -2.2635 -1.4421
H -2.7883 -0.5992 0.5265
H -2.6407 -0.2720 -1.2002
H -4.6670 -1.6946 -0.6514
H -3.5444 -2.4608 -1.7641
H -3.9291 -3.0526 1.0556
H -2.2825 -4.6773 0.9431
H -2.0291 -4.3081 -0.7591
H -0.1938 -3.3496 0.4600
H -0.7980 -3.2180 2.6401
H -2.3802 -2.5649 2.3376
H -1.6508 -0.3396 2.3312
H -0.7709 -1.1199 3.6142
H 1.1523 -1.3877 1.7946
H 0.8924 0.1422 2.6019
H -0.5979 0.8376 0.6616
H 1.0393 2.1532 1.8010
H 0.6769 4.1123 0.4401
H -0.3320 2.8165 -0.1868
H 0.7959 4.0637 -2.0266
H 1.2590 2.3720 -1.9920
H 3.2641 3.7821 -2.3268
H 2.8918 4.6950 -0.8744
H 4.6227 2.9962 -0.3816
H 3.5711 1.7218 -0.9790
H 3.4678 1.8170 1.4953
H 3.0009 3.5158 1.4190

## CO[C@@H]1[C@@H]2CCNC[C@H]2CCC[C@H]1OC1CCCCC1, C17H31NO2

Frequencies (harmonic, cm-1): 27, 35, 41, 61, 73, 90, 133, 145, 169, 175, 192, 204, 231, 247, 262, 286, 306, 323, 347, 372, 391, 400, 417, 447, 453, 484, 491, 514, 556, 571, 585, 617, 714, 779, 798, 810, 816, 826, 845, 859, 872, 900, 904, 910, 925, 943, 950, 965, 969, 990, 999, 1032, 1046, 1056, 1065, 1069, 1078, 1090, 1092, 1120, 1124, 1128, 1138, 1152, 1156, 1178, 1182, 1184, 1189, 1196, 1213, 1220, 1235, 1251, 1254, 1270, 1279, 1288, 1292, 1302, 1304, 1315, 1334, 1338, 1346, 1346, 1359, 1363, 1371, 1372, 1384, 1386, 1389, 1392, 1393, 1395, 1399, 1405, 1405, 1415, 1436, 1478, 1486, 1488, 1491, 1493, 1494, 1494, 1495, 1498, 1500, 1501, 1507, 1512, 1517, 1521, 2963, 2994, 2997, 3000, 3006, 3013, 3014, 3017, 3018, 3020, 3024, 3024, 3027, 3031, 3034, 3039, 3042, 3052, 3066, 3068, 3072, 3076, 3077, 3078, 3080, 3083, 3084, 3088, 3099, 3129, 3529
Zero-point energy: 1234.9 kJ/mol
Entropy at 298.15 K (vibrations below 60 cm^-1 counted as 60): 595.3 J/(mol K)
Rotational constants (GHz): 0.744, 0.170, 0.154

51
CO[C@@H]1[C@@H]2CCNC[C@H]2CCC[C@H]1OC1CCCCC1 C17H31NO2
C 1.4539 -1.4652 2.1253
O 0.8330 -1.5281 0.8588
C -0.4442 -0.8988 0.8105
C -1.4833 -1.8805 0.2772
C -1.4256 -3.1914 1.0555
C -2.5865 -4.1130 0.6662
N -2.9302 -4.0443 -0.7607
C -1.7998 -3.5827 -1.5560
C -1.3887 -2.1326 -1.2448
C -2.2875 -1.1599 -2.0122
C -1.8651 0.3076 -1.9947
C -1.5744 0.9224 -0.6263
C -0.2932 0.3823 0.0026
O 0.2828 1.3359 0.8901
C 1.1469 2.2645 0.2493
C 2.5543 1.6988 0.1174
C 3.4964 2.7259 -0.5039
C 3.5079 4.0143 0.3121
C 2.0975 4.5759 0.4605
C 1.1502 3.5430 1.0650
H 1.5733 -0.4315 2.4548
H 2.4322 -1.9282 2.0217
H 0.8791 -2.0158 2.8762
H -0.7419 -0.6084 1.8245
H -2.4641 -1.4316 0.4748
H -1.4591 -2.9954 2.1298
H -0.4693 -3.6750 0.8571
H -3.4776 -3.8547 1.2398
H -2.3327 -5.1446 0.9207
H -3.7041 -3.4069 -0.8898
H -0.9661 -4.2608 -1.3669
H -2.0492 -3.6778 -2.6138
H -0.3507 -1.9992 -1.5687
H -3.3032 -1.2427 -1.6086
H -2.3456 -1.4782 -3.0566
H -2.6444 0.8920 -2.4879
H -0.9651 0.4203 -2.6074
H -2.4184 0.8006 0.0572
H -1.4379 1.9979 -0.7558
H 0.4209 0.1641 -0.7996
H 0.7580 2.4918 -0.7539
H 2.9021 1.4357 1.1206
H 2.5367 0.7773 -0.4668
H 4.5029 2.3134 -0.5819
H 3.1679 2.9496 -1.5237
H 3.9169 3.8047 1.3049
H 4.1623 4.7530 -0.1526
H 2.1079 5.4768 1.0751
H 1.7261 4.8719 -0.5254
H 0.1330 3.9316 1.1274
H 1.4657 3.2960 2.0828